Conformers, calculated (isolated molecules, atoms numbered as in the SMILES, hydrogens last, machine-learned potential, ±0.004 eV)

C=C[C@@]1(C#Cc2nnns2)CCC[C@H](C(C)=O)[C@@H]1O

conformer  shape                                                                                                                                                                        ΔE (eV)
1          C1-C2-C3-C4 -106°; C13-C14-C15-C16 75°; C14-C18-O19-H34 60°; C2 on C3 axial; C4 on C3 equatorial; C15 on C14 equatorial; O19 on C18 axial; hydrogen bond O19-H···O17 1.99 Å  0.000
2          C1-C2-C3-C4 103°; C13-C14-C15-C16 80°; C14-C18-O19-H34 57°; C2 on C3 axial; C4 on C3 equatorial; C15 on C14 equatorial; O19 on C18 axial; hydrogen bond O19-H···O17 1.96 Å   0.015
3          C1-C2-C3-C4 14°; C13-C14-C15-C16 -171°; C14-C18-O19-H34 178°; C2 on C3 axial; C4 on C3 equatorial; C15 on C14 equatorial; O19 on C18 axial                                   0.030
4          C1-C2-C3-C4 -106°; C13-C14-C15-C16 -22°; C14-C18-O19-H34 177°; C2 on C3 axial; C4 on C3 equatorial; C15 on C14 equatorial; O19 on C18 axial                                  0.052

C=C[C@@]1(C#Cc2nnns2)CCC[C@H](C(C)=O)[C@H]1O

conformer  shape                                                                                                                                                                             ΔE (eV)
1          C1-C2-C3-C4 -4°; C13-C14-C15-C16 132°; C14-C18-O19-H34 -173°; C2 on C3 axial; C4 on C3 equatorial; C15 on C14 equatorial; O19 on C18 equatorial                                   0.000
2          C1-C2-C3-C4 -4°; C13-C14-C15-C16 132°; C14-C18-O19-H34 -178°; C2 on C3 axial; C4 on C3 equatorial; C15 on C14 equatorial; O19 on C18 equatorial                                   0.001
3          C1-C2-C3-C4 101°; C13-C14-C15-C16 57°; C14-C18-O19-H34 -68°; C2 on C3 axial; C4 on C3 equatorial; C15 on C14 equatorial; O19 on C18 equatorial; hydrogen bond O19-H···O17 2.05 Å  0.030
4          C1-C2-C3-C4 20°; C13-C14-C15-C16 -83°; C14-C18-O19-H34 71°; C2 on C3 axial; C4 on C3 equatorial; C15 on C14 equatorial; O19 on C18 equatorial                                     0.046

O=[N+]([O-])c1nc(C(F)F)oc1C[C@@](O)(F)Cl

conformer  shape                                                                                                     ΔE (eV)
1          O1-N2-C4-N5 -173°; N5-C6-C7-F8 120°; O10-C11-C12-C13 -79°; C11-C12-C13-O14 62°; C12-C13-O14-H20 -174°     0.000
2          O1-N2-C4-N5 -171°; N5-C6-C7-F8 118°; O10-C11-C12-C13 -83°; C11-C12-C13-O14 -57°; C12-C13-O14-H20 -176°    0.012
3          O1-N2-C4-N5 -13°; N5-C6-C7-F8 -119°; O10-C11-C12-C13 91°; C11-C12-C13-O14 60°; C12-C13-O14-H20 -174°      0.012
4          O1-N2-C4-N5 -170°; N5-C6-C7-F8 -125°; O10-C11-C12-C13 -92°; C11-C12-C13-O14 -177°; C12-C13-O14-H20 -176°  0.014
5          O1-N2-C4-N5 -8°; N5-C6-C7-F8 123°; O10-C11-C12-C13 87°; C11-C12-C13-O14 -58°; C12-C13-O14-H20 -178°       0.015